Reaction energies, computed (isolated molecules, 298.15 K, ±0.5 kcal/mol):

reaction: type; heat of reaction (kcal/mol); ΔG (kcal/mol)
- CSCS(C)(=O)=O + ClCl (chlorine) → CSC(Cl)S(C)(=O)=O + Cl (hydrogen chloride): chlorination of a saturated carbon; -23.1; -22.5
- CSCS(C)(=O)=O + OO (hydrogen peroxide) → CS(=O)CS(C)(=O)=O + O (water): oxidation of the sulfur atom with hydrogen peroxide; -49.4; -47.5
- CSCS(C)(=O)=O + ClCl (chlorine) → CS(=O)(=O)CSCCl + Cl (hydrogen chloride): chlorination of a saturated carbon; -26.9; -26.1
- CSCS(C)=O + ClCl (chlorine) → CSCS(=O)CCl + Cl (hydrogen chloride): chlorination of a saturated carbon; -24.5; -24.1
- CSCS(C)=O + OO (hydrogen peroxide) → CS(=O)CS(C)=O + O (water): oxidation of the sulfur atom with hydrogen peroxide; -49.5; -47.9
- CSCS(C)=O + ClCl (chlorine) → CS(=O)CSCCl + Cl (hydrogen chloride): chlorination of a saturated carbon; -27.7; -26.9
- CSCSC + ClCl (chlorine) → CSCSCCl + Cl (hydrogen chloride): chlorination of a saturated carbon; -27.9; -27.5
- CSCSC + OO (hydrogen peroxide) → CSCS(C)=O + O (water): oxidation of the sulfur atom with hydrogen peroxide; -51.6; -50.3
- CSCSC + ClCl (chlorine) → CSC(Cl)SC + Cl (hydrogen chloride): chlorination of a saturated carbon; -26.6; -26.5
- CSCSCBr + ClCl (chlorine) → CSC(Cl)SCBr + Cl (hydrogen chloride): chlorination of a saturated carbon; -25.8; -25.3
- CSCSCBr + OO (hydrogen peroxide) → CSCS(=O)CBr + O (water): oxidation of the sulfur atom with hydrogen peroxide; -48.2; -47.0
- CSCSCBr + ClCl (chlorine) → CSCSC(Cl)Br + Cl (hydrogen chloride): chlorination of a saturated carbon; -23.5; -22.9
- CSCSCBr + OO (hydrogen peroxide) → CS(=O)CSCBr + O (water): oxidation of the sulfur atom with hydrogen peroxide; -50.9; -49.2